Geometry, calculated (gas phase, Å, at the energy minimum)

27
C11H14BrN
C -2.1637 -2.5775 1.8911
C -0.3845 -0.6524 0.7328
H 2.2679 -0.6441 0.9895
C 1.9131 0.2027 0.4160
H 3.6022 3.9755 -0.6301
C -3.4424 -2.3412 -0.1446
C -1.6077 -0.8845 0.2331
H -1.8209 -1.9322 2.6967
C 2.4016 2.2079 -0.8521
C 1.0320 2.3592 -1.0673
H -1.3686 -3.2810 1.6285
C 3.3852 3.2135 -1.3799
H 4.3272 2.7378 -1.6477
H -4.2745 -2.8212 0.3539
H 0.6758 3.2071 -1.6386
H -0.0217 -1.2411 1.5652
N -2.5503 -1.7648 0.7576
H 3.8828 0.9695 0.0817
C 2.8253 1.1136 -0.0997
H -1.9534 -0.3602 -0.6490
H -3.0304 -3.1380 2.2318
C 0.5406 0.3469 0.1923
H -0.9408 1.6223 -0.7093
C 0.1159 1.4535 -0.5501
H -3.7643 -1.6373 -0.9015
H 2.9945 3.7187 -2.2613
Br -2.6410 -3.8528 -1.2390

Structure: Cc1ccc(/C=C/N(C)CBr)cc1